## Computed geometry (isolated molecules, Å, at the energy minimum)

### NCc1nccc2ncnnc12, C7H7N5

Rotational constants (GHz): 1.760, 0.829, 0.567

19
NCc1nccc2ncnnc12 C7H7N5
N 3.03 1.37 0.09
N -2.73 -0.88 -0.05
N 1.42 -0.91 -0.11
H -4.31 0.42 0.10
C -0.66 -2.13 -0.20
C 1.59 1.51 0.13
H -1.20 -3.07 -0.28
N -2.56 1.50 0.18
C -0.64 0.27 0.04
C 0.70 -2.06 -0.21
H 1.27 2.18 -0.67
C 0.79 0.23 0.01
H 1.29 -2.96 -0.31
C -1.38 -0.92 -0.07
H 3.30 0.92 -0.78
C -3.24 0.32 0.08
H 1.30 2.01 1.05
H 3.32 0.72 0.81
N -1.26 1.47 0.16

### CC(=O)O[C@@H](C=O)C[SiH3], C5H10O3Si

Rotational constants (GHz): 1.811, 0.964, 0.720

19
CC(=O)O[C@@H](C=O)C[SiH3] C5H10O3Si
H -1.31 -0.93 -0.30
H 1.85 -1.51 2.97
O 0.36 -0.00 0.49
O -0.49 -1.52 1.90
C 0.42 -0.82 1.57
H 1.93 0.30 -2.07
C -1.89 0.82 0.75
H 2.55 -0.76 1.51
H -1.69 0.80 -1.99
H 0.35 -1.44 -2.58
C -0.91 0.07 -0.13
Si 0.57 0.02 -2.56
H -2.92 0.84 0.36
H -0.48 1.85 -1.27
H 1.80 0.25 2.74
C -0.74 0.80 -1.46
H 0.43 0.55 -3.93
C 1.75 -0.71 2.24
O -1.58 1.40 1.76

### CN(C)c1cccc(C(N)=O)c1B(O)O, C9H13BN2O3

Rotational constants (GHz): 0.868, 0.536, 0.370

28
CN(C)c1cccc(C(N)=O)c1B(O)O C9H13BN2O3
C -0.63 0.56 0.33
H -2.86 1.43 1.87
B 1.32 -1.16 0.74
O 2.84 -1.16 -1.15
C -1.29 1.47 -0.50
N 2.19 -0.93 -3.30
C -1.51 -0.90 2.05
C 0.16 0.90 -2.34
H -1.50 -1.01 3.13
C 0.46 -0.19 -0.17
H -0.91 -1.69 1.61
C 2.03 -0.75 -1.96
H -1.87 1.32 3.33
O 1.10 -2.50 0.66
C -0.89 1.64 -1.83
H 1.70 -2.98 1.25
C 0.82 -0.00 -1.51
O 2.12 -0.70 1.75
N -0.99 0.41 1.69
H 2.94 -1.53 -3.58
C -1.83 1.46 2.25
H 2.17 0.26 1.78
H -1.40 2.43 2.04
H 0.49 1.06 -3.36
H 1.40 -0.84 -3.91
H -1.41 2.36 -2.45
H -2.55 -1.02 1.70
H -2.11 2.06 -0.12

### C[C@@H](Br)CCCN, C5H12BrN

Rotational constants (GHz): 2.597, 0.958, 0.812

19
C[C@@H](Br)CCCN C5H12BrN
H 1.01 0.83 -0.60
C -0.35 -1.12 0.89
H 0.84 -2.23 -2.03
H -1.24 -1.75 0.98
H 0.88 -2.78 0.36
C 0.33 1.25 0.14
H 1.59 -1.23 -0.03
H -1.37 0.18 -0.48
H -0.83 3.03 0.46
H -0.76 2.48 -1.23
H -0.68 -2.39 -1.47
H 0.09 -1.06 1.89
H -1.44 0.71 1.19
C 0.65 -1.79 -0.03
C -0.79 0.27 0.44
C -0.18 2.60 -0.30
H 0.64 3.29 -0.49
N 0.15 -1.81 -1.41
Br 1.47 1.50 1.73

### C[C@@H](c1coc(C#N)n1)[C@@H](c1cnno1)[C@@H](CO)[Si](C)(C)C, C14H20N4O3Si

Rotational constants (GHz): 0.388, 0.183, 0.166

42
C[C@@H](c1coc(C#N)n1)[C@@H](c1cnno1)[C@@H](CO)[Si](C)(C)C C14H20N4O3Si
C 2.74 -1.80 0.75
H -2.90 -1.05 -2.13
C 1.93 1.36 0.05
H 3.11 -0.57 -2.24
H 2.32 -1.86 1.76
C -2.50 2.05 -2.37
H -2.81 1.61 1.61
N -2.03 1.98 -1.16
H 3.56 -1.09 0.77
O 1.53 2.72 0.17
C 0.75 0.61 3.25
Si 1.46 -1.35 -0.53
C 2.27 -1.27 -2.21
H 2.68 1.26 -0.75
H 2.67 -2.25 -2.48
H 0.57 -3.60 -0.91
H 3.16 -2.78 0.51
H -0.65 -2.40 -1.33
C -0.33 0.62 0.87
N 0.93 -0.40 4.17
C -2.76 0.52 1.54
C -2.13 0.63 -0.85
H 1.56 -0.97 -2.98
H 1.10 1.61 3.42
H 0.32 0.70 -1.16
C -2.61 3.22 -3.17
H 2.42 1.13 0.99
N 0.44 -1.47 3.76
N -2.70 4.17 -3.83
H -3.75 0.15 1.27
C 0.12 -2.65 -0.60
O -0.12 -1.22 2.45
O -2.90 0.89 -2.90
H -0.42 1.70 1.01
C -2.65 -0.02 -1.91
H 1.04 2.96 -0.62
C 0.10 0.07 2.19
H -0.35 -2.81 0.37
H -2.50 0.12 2.52
C 0.77 0.40 -0.20
C -1.73 0.10 0.49
H -1.71 -0.99 0.42

### C[C@@H](c1coc(C#N)n1)[C@H](c1cnno1)[C@@H](CO)[Si](C)(C)C, C14H20N4O3Si

Rotational constants (GHz): 0.302, 0.232, 0.172

42
C[C@@H](c1coc(C#N)n1)[C@H](c1cnno1)[C@@H](CO)[Si](C)(C)C C14H20N4O3Si
C -2.46 -1.15 1.03
C 1.60 -3.03 1.27
N 4.16 1.01 -0.22
C 0.54 0.57 -0.74
C -2.78 1.01 -1.13
H -1.98 -1.41 1.97
H -3.54 -1.26 1.16
H -0.24 4.11 0.08
H 2.89 0.01 1.20
C 2.01 0.83 -0.65
H 0.15 1.24 -1.51
C 2.97 0.52 0.26
H 2.36 -3.11 -1.77
H -0.77 -1.07 -1.17
H -3.94 1.52 1.87
H 0.22 0.31 1.39
Si -2.07 0.61 0.55
N 0.82 -2.05 0.94
N 1.92 -4.01 3.63
C 1.01 -1.91 -0.44
H 0.13 -0.27 -3.32
C -2.87 1.72 1.83
H -2.57 2.04 -1.39
C -0.18 0.93 0.58
H -2.15 -1.89 0.29
N 3.99 1.58 -1.32
C 1.78 -3.58 2.57
H -0.32 2.60 1.93
O 2.60 1.49 -1.65
H 1.75 -0.79 -2.87
C 0.30 -0.88 -1.25
H 0.48 -1.99 -3.11
H -2.37 0.37 -1.92
H 1.17 2.58 0.98
H -3.86 0.86 -1.12
C 0.09 2.38 0.94
H -2.73 2.77 1.59
C 1.91 -2.84 -0.83
C 0.69 -0.99 -2.72
H -2.46 1.54 2.83
O 2.30 -3.57 0.25
O -0.52 3.20 -0.05